Isomers of C8H11F2NO, computed (gas phase, 298.15 K, ±0.9 kJ/mol)

isomer: enthalpy above the lowest of these (kJ/mol)
C=C[C@@H](N/C=C/[C@H]1CO1)C(F)F: 8.3
C=C[C@@H](N/C=C\[C@@H]1CO1)C(F)F: 0.0
C=C[C@@H](N/C=C/[C@@H]1CO1)C(F)F: 7.4
C=C[C@@H](N/C=C\[C@H]1CO1)C(F)F: 2.4